# Calculated conformers (gas phase, atoms numbered as in the SMILES, hydrogens last, from a machine-learned potential, ±0.4 kJ/mol)

## CO[C@H](Cl)[Si](C)(C)[C@@]1(F)CCCC[C@H]1C(F)(F)F

conformer: shape, relative energy (kJ/mol)
1: C1-O2-C3-Cl4 -71°; O2-C3-Si5-C6 48°; C3-Si5-C8-F9 -78°; C13-C14-C15-F16 178°; Si5 on C8 axial; F9 on C8 equatorial; C15 on C14 equatorial, 0.0
2: C1-O2-C3-Cl4 -69°; O2-C3-Si5-C6 65°; C3-Si5-C8-F9 78°; C13-C14-C15-F16 -171°; Si5 on C8 equatorial; F9 on C8 axial; C15 on C14 axial, 3.9
3: C1-O2-C3-Cl4 -69°; O2-C3-Si5-C6 -47°; C3-Si5-C8-F9 -170°; C13-C14-C15-F16 -165°; Si5 on C8 equatorial; F9 on C8 axial; C15 on C14 axial, 4.0
4: C1-O2-C3-Cl4 -75°; O2-C3-Si5-C6 39°; C3-Si5-C8-F9 38°; C13-C14-C15-F16 -180°; Si5 on C8 axial; F9 on C8 equatorial; C15 on C14 equatorial, 5.3
5: C1-O2-C3-Cl4 -70°; O2-C3-Si5-C6 72°; C3-Si5-C8-F9 -151°; C13-C14-C15-F16 -51°; Si5 on C8 equatorial; F9 on C8 axial; C15 on C14 axial, 11.7

## CO[C@H](Cl)[Si](C)(C)[C@@]1(F)CCCC[C@@H]1C(F)(F)F

1: C1-O2-C3-Cl4 -71°; O2-C3-Si5-C6 -69°; C3-Si5-C8-F9 156°; C13-C14-C15-F16 176°; Si5 on C8 equatorial; F9 on C8 axial; C15 on C14 equatorial, 0.0
2: C1-O2-C3-Cl4 -70°; O2-C3-Si5-C6 44°; C3-Si5-C8-F9 -81°; C13-C14-C15-F16 173°; Si5 on C8 equatorial; F9 on C8 axial; C15 on C14 equatorial, 5.2
3: C1-O2-C3-Cl4 -69°; O2-C3-Si5-C6 -62°; C3-Si5-C8-F9 -82°; C13-C14-C15-F16 -64°; Si5 on C8 equatorial; F9 on C8 axial; C15 on C14 equatorial, 8.0
4: C1-O2-C3-Cl4 -70°; O2-C3-Si5-C6 167°; C3-Si5-C8-F9 -80°; C13-C14-C15-F16 -64°; Si5 on C8 equatorial; F9 on C8 axial; C15 on C14 equatorial, 8.7
5: C1-O2-C3-Cl4 -67°; O2-C3-Si5-C6 72°; C3-Si5-C8-F9 -177°; C13-C14-C15-F16 -68°; Si5 on C8 equatorial; F9 on C8 axial; C15 on C14 equatorial, 9.1

## CO[C@](F)(/C=N\O)c1nn[nH]c1N

1: C1-O2-C3-F4 -69°; O2-C3-C5-N6 173°; C5-N6-O7-H18 179°; O2-C3-C8-N9 45°; N11-C12-N13-H20 169°, 0.0
2: C1-O2-C3-F4 -67°; O2-C3-C5-N6 174°; C5-N6-O7-H18 177°; O2-C3-C8-N9 40°; N11-C12-N13-H20 171°, 0.5
3: C1-O2-C3-F4 69°; O2-C3-C5-N6 -54°; C5-N6-O7-H18 -177°; O2-C3-C8-N9 -178°; N11-C12-N13-H20 -173°; hydrogen bond N13-H···O2 2.15 Å, 1.6
4: C1-O2-C3-F4 -53°; O2-C3-C5-N6 -62°; C5-N6-O7-H18 -179°; O2-C3-C8-N9 -159°; N11-C12-N13-H20 -159°, 7.8
5: C1-O2-C3-F4 -67°; O2-C3-C5-N6 -35°; C5-N6-O7-H18 20°; O2-C3-C8-N9 -106°; N11-C12-N13-H20 -179°; hydrogen bond O7-H···O2 1.77 Å; hydrogen bond N13-H···O7 2.01 Å, 13.0

## CO[C@](F)(CO)C(=O)n1ncnn1

1: C1-O2-C3-F4 -62°; O2-C3-C5-O6 -173°; C3-C5-O6-H19 -65°; O2-C3-C7-O8 -119°; C3-C7-N9-N10 -175°, 0.0
2: C1-O2-C3-F4 -56°; O2-C3-C5-O6 -168°; C3-C5-O6-H19 -54°; O2-C3-C7-O8 28°; C3-C7-N9-N10 166°; hydrogen bond O6-H···N13 2.28 Å, 3.6
3: C1-O2-C3-F4 -50°; O2-C3-C5-O6 52°; C3-C5-O6-H19 -51°; O2-C3-C7-O8 13°; C3-C7-N9-N10 169°, 8.2
4: C1-O2-C3-F4 -50°; O2-C3-C5-O6 53°; C3-C5-O6-H19 -52°; O2-C3-C7-O8 14°; C3-C7-N9-N10 -17°, 9.1
5: C1-O2-C3-F4 37°; O2-C3-C5-O6 -180°; C3-C5-O6-H19 74°; O2-C3-C7-O8 117°; C3-C7-N9-N10 -179°; hydrogen bond O6-H···O8 2.28 Å, 12.1

## CO[C@](F)(Cl)c1ncn(C#N)n1

1: C1-O2-C3-F4 58°; O2-C3-C6-N7 51°, 0.0
2: C1-O2-C3-F4 59°; O2-C3-C6-N7 -167°, 0.3
3: C1-O2-C3-F4 -55°; O2-C3-C6-N7 -165°, 10.3
4: C1-O2-C3-F4 -177°; O2-C3-C6-N7 -51°, 10.5
5: C1-O2-C3-F4 174°; O2-C3-C6-N7 67°, 11.0

## COC(F)(F)[C@H](F)n1c(Cl)nnc1N(OCO)C(C)(C)C

1: C1-O2-C3-F4 -61°; O2-C3-C6-F7 170°; C3-C6-N8-C9 -113°; N12-C13-N14-O15 -65°; C13-N14-O15-C16 -97°, 0.0
2: C1-O2-C3-F4 60°; O2-C3-C6-F7 57°; C3-C6-N8-C9 68°; N12-C13-N14-O15 -52°; C13-N14-O15-C16 -96°, 2.8
3: C1-O2-C3-F4 61°; O2-C3-C6-F7 168°; C3-C6-N8-C9 64°; N12-C13-N14-O15 -59°; C13-N14-O15-C16 -110°, 8.0
4: C1-O2-C3-F4 180°; O2-C3-C6-F7 -51°; C3-C6-N8-C9 73°; N12-C13-N14-O15 74°; C13-N14-O15-C16 85°, 8.3
5: C1-O2-C3-F4 -65°; O2-C3-C6-F7 -65°; C3-C6-N8-C9 72°; N12-C13-N14-O15 -55°; C13-N14-O15-C16 -108°, 12.6